# Conformers of C=C[C@](N)(O)Cc1ccc(N)cc1, computed (gas phase, atoms numbered as in the SMILES, hydrogens last, ±0.4 kJ/mol)

{"conformer": "1", "shape": "C1-C2-C3-N4 -18°; C2-C3-N4-H17 -178°; C2-C3-O5-H19 -65°; C2-C3-C6-C7 62°; C3-C6-C7-C8 -91°", "energy_above_the_lowest_kj_per_mol": 0.00}
{"conformer": "2", "shape": "C1-C2-C3-N4 115°; C2-C3-N4-H17 -62°; C2-C3-O5-H19 -60°; C2-C3-C6-C7 -171°; C3-C6-C7-C8 -82°", "energy_above_the_lowest_kj_per_mol": 2.95}
{"conformer": "3", "shape": "C1-C2-C3-N4 131°; C2-C3-N4-H17 52°; C2-C3-O5-H19 71°; C2-C3-C6-C7 -59°; C3-C6-C7-C8 88°", "energy_above_the_lowest_kj_per_mol": 3.35}
{"conformer": "4", "shape": "C1-C2-C3-N4 5°; C2-C3-N4-H17 66°; C2-C3-O5-H19 63°; C2-C3-C6-C7 -68°; C3-C6-C7-C8 -95°", "energy_above_the_lowest_kj_per_mol": 4.00}
{"conformer": "5", "shape": "C1-C2-C3-N4 -14°; C2-C3-N4-H17 -66°; C2-C3-O5-H19 -48°; C2-C3-C6-C7 -176°; C3-C6-C7-C8 97°", "energy_above_the_lowest_kj_per_mol": 6.20}